## Conformers (calculated, gas phase, atoms numbered as in the SMILES, hydrogens last, ±0.004 eV)

### COCCC(=O)SCCc1ccccc1

conformer: shape | energy above the lowest (eV)
1: C1-O2-C3-C4 -177°; O2-C3-C4-C5 63°; C3-C4-C5-O6 55°; C4-C5-S7-C8 175°; C5-S7-C8-C9 -74° | 0.000
2: C1-O2-C3-C4 -65°; O2-C3-C4-C5 -49°; C3-C4-C5-O6 101°; C4-C5-S7-C8 169°; C5-S7-C8-C9 -74° | 0.033
3: C1-O2-C3-C4 173°; O2-C3-C4-C5 -70°; C3-C4-C5-O6 -38°; C4-C5-S7-C8 175°; C5-S7-C8-C9 -78° | 0.044
4: C1-O2-C3-C4 179°; O2-C3-C4-C5 -179°; C3-C4-C5-O6 9°; C4-C5-S7-C8 -178°; C5-S7-C8-C9 -81° | 0.066
5: C1-O2-C3-C4 -66°; O2-C3-C4-C5 -50°; C3-C4-C5-O6 101°; C4-C5-S7-C8 176°; C5-S7-C8-C9 81° | 0.085

### CC(C)C[C@@H](C=O)Cc1ccccc1

1: C1-C2-C4-C5 65°; C2-C4-C5-C6 69°; C4-C5-C6-O7 12°; C4-C5-C8-C9 67°; C5-C8-C9-C10 75° | 0.000
2: C1-C2-C4-C5 -57°; C2-C4-C5-C6 172°; C4-C5-C6-O7 105°; C4-C5-C8-C9 168°; C5-C8-C9-C10 -82° | 0.003
3: C1-C2-C4-C5 -65°; C2-C4-C5-C6 166°; C4-C5-C6-O7 140°; C4-C5-C8-C9 -46°; C5-C8-C9-C10 -76° | 0.010
4: C1-C2-C4-C5 -180°; C2-C4-C5-C6 60°; C4-C5-C6-O7 -112°; C4-C5-C8-C9 176°; C5-C8-C9-C10 102° | 0.019
5: C1-C2-C4-C5 174°; C2-C4-C5-C6 151°; C4-C5-C6-O7 124°; C4-C5-C8-C9 64°; C5-C8-C9-C10 -109° | 0.024

### NN[C@@]1(S(=O)(=O)[C@@H]2CC[C@H](C(F)F)S2)CC[C@@H]1F

1: H19-N1-N2-C3 -100°; N1-N2-C3-S4 73°; N2-C3-S4-O5 43°; C3-S4-C7-C8 -154°; C9-C10-C11-F12 178° | 0.000
2: H19-N1-N2-C3 -147°; N1-N2-C3-S4 -171°; N2-C3-S4-O5 56°; C3-S4-C7-C8 -161°; C9-C10-C11-F12 61° | 0.033
3: H19-N1-N2-C3 -157°; N1-N2-C3-S4 -73°; N2-C3-S4-O5 24°; C3-S4-C7-C8 173°; C9-C10-C11-F12 -180°; hydrogen bond N1-H···O5 2.25 Å | 0.042
4: H19-N1-N2-C3 37°; N1-N2-C3-S4 -73°; N2-C3-S4-O5 -69°; C3-S4-C7-C8 -83°; C9-C10-C11-F12 179°; hydrogen bond N1-H···O6 2.13 Å | 0.226
5: H19-N1-N2-C3 41°; N1-N2-C3-S4 -67°; N2-C3-S4-O5 28°; C3-S4-C7-C8 159°; C9-C10-C11-F12 -179°; hydrogen bond N1-H···O5 2.11 Å | 0.258

### NN[C@@]1(S(=O)(=O)[C@@H]2CC[C@H](C(F)F)S2)CC[C@H]1F

1: H19-N1-N2-C3 153°; N1-N2-C3-S4 -177°; N2-C3-S4-O5 -56°; C3-S4-C7-C8 -174°; C9-C10-C11-F12 178° | 0.000
2: H19-N1-N2-C3 140°; N1-N2-C3-S4 55°; N2-C3-S4-O5 167°; C3-S4-C7-C8 -142°; C9-C10-C11-F12 177° | 0.074
3: H19-N1-N2-C3 -43°; N1-N2-C3-S4 -83°; N2-C3-S4-O5 62°; C3-S4-C7-C8 -68°; C9-C10-C11-F12 173° | 0.117
4: H19-N1-N2-C3 38°; N1-N2-C3-S4 -60°; N2-C3-S4-O5 46°; C3-S4-C7-C8 -180°; C9-C10-C11-F12 -60°; hydrogen bond N1-H···O5 2.13 Å | 0.160
5: H19-N1-N2-C3 -88°; N1-N2-C3-S4 -177°; N2-C3-S4-O5 -177°; C3-S4-C7-C8 -83°; C9-C10-C11-F12 -50° | 0.205

### CC(=O)Nc1ccnn1C=O

1: C1-C2-N4-C5 -178°; C2-N4-C5-C6 0°; N8-N9-C10-O11 -180°; hydrogen bond N4-H···O11 2.01 Å | 0.000
2: C1-C2-N4-C5 1°; C2-N4-C5-C6 -1°; N8-N9-C10-O11 180°; hydrogen bond N4-H···O11 1.99 Å | 0.194

### CN(C)c1ccc2ccc(CO)nc2c1

1: C1-N2-C4-C5 -25°; C9-C10-C11-O12 -180°; C10-C11-O12-H28 0°; hydrogen bond O12-H···N13 1.97 Å | 0.000
2: C1-N2-C4-C5 178°; C9-C10-C11-O12 -179°; C10-C11-O12-H28 0°; hydrogen bond O12-H···N13 1.97 Å | 0.003